Calculated vibrations (gas phase, harmonic)

C[C@@H](B(O)O)n1ncc(C#N)n1, C5H7BN4O2:

Vibrational wavenumbers, cm⁻¹: 30, 67, 102, 116, 176, 199, 217, 242, 317, 330, 392, 490, 497, 555, 566, 612, 665, 697, 710, 723, 776, 816, 870, 989, 1022, 1028, 1046, 1057, 1109, 1140, 1191, 1231, 1301, 1352, 1375, 1391, 1410, 1416, 1439, 1470, 1506, 1514, 1535, 2301, 3046, 3098, 3128, 3143, 3287, 3684, 3856
Zero-point energy: 3.796 eV
Entropy at 298.15 K (vibrations below 60 cm^-1 counted as 60): 437.5 J/(mol K)
Rotational constants (GHz): 2.590, 0.482, 0.439

C[C@@](Br)(C(=O)Nc1nn[nH]n1)[C@H](Cl)CN, C6H10BrClN6O:

Vibrational wavenumbers, cm⁻¹: 27, 32, 56, 77, 93, 121, 149, 172, 208, 237, 275, 282, 288, 317, 332, 346, 373, 415, 438, 492, 555, 605, 676, 723, 730, 759, 772, 833, 847, 863, 923, 952, 984, 1030, 1038, 1061, 1094, 1127, 1143, 1155, 1166, 1188, 1221, 1250, 1265, 1290, 1348, 1366, 1398, 1419, 1435, 1488, 1494, 1500, 1503, 1549, 1651, 1666, 1780, 3026, 3056, 3093, 3116, 3136, 3171, 3200, 3507, 3598, 3670
Zero-point energy: 5.093 eV
Entropy at 298.15 K (vibrations below 60 cm^-1 counted as 60): 523.4 J/(mol K)
Rotational constants (GHz): 0.576, 0.294, 0.258